## Computed heats of reaction (gas phase, 298.15 K, ±0.6 kcal/mol)

reaction: type, heat of reaction (kcal/mol), ΔG (kcal/mol)
CCCC(C)C(F)(F)F + chlorine (ClCl) ⇌ CCCC(C)(Cl)C(F)(F)F + hydrogen chloride (Cl): chlorination of a saturated carbon, -27.7, -26.5
CCCC(C)C(F)(F)F + methane (C) ⇌ CC(C)C(F)(F)F + propane (CCC): exchange of groups with methane, 1.9, 0.5
CCCC(C)C(F)(F)F + methane (C) ⇌ ethane (CC) + CCC(C)C(F)(F)F: exchange of groups with methane, 2.7, 1.9
CCCC(C)C(F)(F)F + chlorine (ClCl) ⇌ CC(CCCCl)C(F)(F)F + hydrogen chloride (Cl): chlorination of a saturated carbon, -28.4, -27.0
CCCC(C)C(N)=O + water (O) ⇌ CCCC(C)C(=O)O + ammonia (N): hydrolysis of the C(=O)-N bond, 0.9, 1.5
CCCC(C)C(N)=O + methane (C) ⇌ CCC(N)=O + butane (CCCC): exchange of groups with methane, 4.3, 2.2
CCCC(C)C(N)=O + methane (C) ⇌ ethane (CC) + CCCCC(N)=O: exchange of groups with methane, 4.0, 3.3
CCCC(C)C(N)=O + chlorine (ClCl) ⇌ CCC(Cl)C(C)C(N)=O + hydrogen chloride (Cl): chlorination of a saturated carbon, -30.6, -28.6
CCCC(C)C(N)=O + chlorine (ClCl) ⇌ CC(CCCCl)C(N)=O + hydrogen chloride (Cl): chlorination of a saturated carbon, -29.2, -28.2
CCCC(C)C=O + methane (C) ⇌ ethane (CC) + CCCCC=O: exchange of groups with methane, 3.6, 2.8
CCCC(C)C=O + water (O) ⇌ CCCC(C)C(O)O: hydration of the carbonyl group, -6.5, 5.1
CCCC(C)C=O + chlorine (ClCl) ⇌ CC(C=O)CCCCl + hydrogen chloride (Cl): chlorination of a saturated carbon, -29.3, -28.5
CCCC(C)C=O + chlorine (ClCl) ⇌ CC(Cl)CC(C)C=O + hydrogen chloride (Cl): chlorination of a saturated carbon, -32.9, -31.9
CCCC(C)C=O + methane (C) ⇌ formaldehyde (C=O) + CCCC(C)C: exchange of groups with methane, 10.7, 9.6
CCCC(C)C=O + hydrogen ([H][H]) ⇌ CCCC(C)CO: hydrogenation of the C=O bond, -16.4, -7.9
CCCC(C)C=O + hydroxylamine (NO) ⇌ CCCC(C)C=NO + water (O): oxime formation, -13.0, -11.4
CCCC(C)C=O + methanol (CO) ⇌ CCCC(C)C(O)OC: addition of methanol to the carbonyl group, -11.2, 1.4
CCCC(C)CC + chlorine (ClCl) ⇌ CCC(C)CCCCl + hydrogen chloride (Cl): chlorination of a saturated carbon, -29.0, -27.7
CCCC(C)CC + methane (C) ⇌ ethane (CC) + hexane (CCCCCC): exchange of groups with methane, 3.2, 2.7
CCCC(C)CC + chlorine (ClCl) ⇌ CCCC(C)CCCl + hydrogen chloride (Cl): chlorination of a saturated carbon, -29.1, -28.2
CCCC(C)CC + methane (C) ⇌ propane (CCC) + pentane (CCCCC): exchange of groups with methane, 3.2, 2.1
CCCC(C)CO + chlorine (ClCl) ⇌ CCCC(C)(Cl)CO + hydrogen chloride (Cl): chlorination of a saturated carbon, -35.2, -33.7
CCCC(C)CO ⇌ C=C(C)CCC + water (O): loss of water, 5.9, -4.9
CCCC(C)CO + methane (C) ⇌ CCCC(C)C + methanol (CO): exchange of groups with methane, 5.4, 3.7
CCCC(C)CO + methane (C) ⇌ pentane (CCCCC) + ethanol (CCO): exchange of groups with methane, 3.6, 2.0
CCCC(C)CO + chlorine (ClCl) ⇌ CCC(Cl)C(C)CO + hydrogen chloride (Cl): chlorination of a saturated carbon, -32.9, -31.5
CCCC(C)CO ⇌ CCCC(C)C=O + hydrogen ([H][H]): loss of hydrogen from the alcohol, 16.4, 7.9
CCCC(C)N + chlorine (ClCl) ⇌ CCC(Cl)C(C)N + hydrogen chloride (Cl): chlorination of a saturated carbon, -32.2, -31.3
CCCC(C)N + methane (C) ⇌ ethane (CC) + CCC(C)N: exchange of groups with methane, 2.6, 1.9
CCCC(C)N + chlorine (ClCl) ⇌ CCCC(C)(N)Cl + hydrogen chloride (Cl): chlorination of a saturated carbon, -37.4, -36.5